Computed conformers (isolated molecules, atoms numbered as in the SMILES, hydrogens last, machine-learned potential, ±0.004 eV):

O=C(O)N(/C=N\O)S(=O)(=O)c1nnc2cnncc2n1:

| conformer | shape | energy above the lowest (eV) |
| --- | --- | --- |
| 1 | O1-C2-O3-H21 -7°; O1-C2-N4-C5 148°; C2-N4-C5-N6 -43°; C5-N6-O7-H23 -176°; C2-N4-S8-O9 179° | 0.000 |
| 2 | O1-C2-O3-H21 1°; O1-C2-N4-C5 -167°; C2-N4-C5-N6 -125°; C5-N6-O7-H23 -177°; C2-N4-S8-O9 63° | 0.005 |
| 3 | O1-C2-O3-H21 -1°; O1-C2-N4-C5 -170°; C2-N4-C5-N6 -74°; C5-N6-O7-H23 -178°; C2-N4-S8-O9 62° | 0.013 |
| 4 | O1-C2-O3-H21 6°; O1-C2-N4-C5 -148°; C2-N4-C5-N6 42°; C5-N6-O7-H23 -179°; C2-N4-S8-O9 47° | 0.032 |

O=C(O)N(Cc1ccccc1)c1ncccn1:

| conformer | shape | energy above the lowest (eV) |
| --- | --- | --- |
| 1 | O1-C2-O3-H18 178°; O1-C2-N4-C5 -1°; C2-N4-C5-C6 -97°; N4-C5-C6-C7 -113°; C2-N4-C12-N13 179°; hydrogen bond O3-H···N17 1.64 Å | 0.000 |
| 2 | O1-C2-O3-H18 3°; O1-C2-N4-C5 12°; C2-N4-C5-C6 -108°; N4-C5-C6-C7 -118°; C2-N4-C12-N13 30° | 0.287 |

O=C(O)N(O)c1cc(OC(F)(F)F)c2[nH]nc([C@@H](F)Cl)c2c1:

| conformer | shape | energy above the lowest (eV) |
| --- | --- | --- |
| 1 | O1-C2-O3-H23 1°; O1-C2-N4-O5 -8°; C2-N4-O5-H24 4°; C2-N4-C6-C7 125°; C7-C8-O9-C10 -98°; hydrogen bond O5-H···O1 1.92 Å | 0.000 |
| 2 | O1-C2-O3-H23 1°; O1-C2-N4-O5 -10°; C2-N4-O5-H24 5°; C2-N4-C6-C7 -58°; C7-C8-O9-C10 96°; hydrogen bond O5-H···O1 1.92 Å | 0.000 |
| 3 | O1-C2-O3-H23 -174°; O1-C2-N4-O5 168°; C2-N4-O5-H24 124°; C2-N4-C6-C7 -57°; C7-C8-O9-C10 97°; hydrogen bond O3-H···O5 1.91 Å | 0.064 |
| 4 | O1-C2-O3-H23 0°; O1-C2-N4-O5 165°; C2-N4-O5-H24 100°; C2-N4-C6-C7 130°; C7-C8-O9-C10 95° | 0.070 |
| 5 | O1-C2-O3-H23 0°; O1-C2-N4-O5 -180°; C2-N4-O5-H24 0°; C2-N4-C6-C7 -1°; C7-C8-O9-C10 1° | 0.107 |

O=C(O)N(O)c1cc[nH]c1:

| conformer | shape | energy above the lowest (eV) |
| --- | --- | --- |
| 1 | O1-C2-O3-H11 0°; O1-C2-N4-O5 0°; C2-N4-O5-H12 1°; C2-N4-C6-C7 0°; hydrogen bond O5-H···O1 1.93 Å | 0.000 |
| 2 | O1-C2-O3-H11 -1°; O1-C2-N4-O5 169°; C2-N4-O5-H12 91°; C2-N4-C6-C7 170° | 0.048 |
| 3 | O1-C2-O3-H11 -174°; O1-C2-N4-O5 170°; C2-N4-O5-H12 118°; C2-N4-C6-C7 157°; hydrogen bond O3-H···O5 1.93 Å | 0.070 |
| 4 | O1-C2-O3-H11 -177°; O1-C2-N4-O5 13°; C2-N4-O5-H12 -9°; C2-N4-C6-C7 -74°; hydrogen bond O5-H···O1 1.93 Å | 0.093 |
| 5 | O1-C2-O3-H11 -174°; O1-C2-N4-O5 169°; C2-N4-O5-H12 121°; C2-N4-C6-C7 -42°; hydrogen bond O3-H···O5 1.92 Å | 0.100 |

O=C(O)N(O)c1ccncc1C(F)(F)F:

| conformer | shape | energy above the lowest (eV) |
| --- | --- | --- |
| 1 | O1-C2-O3-H16 0°; O1-C2-N4-O5 171°; C2-N4-O5-H17 89°; C2-N4-C6-C7 30°; C10-C11-C12-F13 -25° | 0.000 |
| 2 | O1-C2-O3-H16 -1°; O1-C2-N4-O5 8°; C2-N4-O5-H17 7°; C2-N4-C6-C7 85°; C10-C11-C12-F13 -142°; hydrogen bond O5-H···O1 2.00 Å | 0.006 |
| 3 | O1-C2-O3-H16 4°; O1-C2-N4-O5 13°; C2-N4-O5-H17 -10°; C2-N4-C6-C7 -112°; C10-C11-C12-F13 -161°; hydrogen bond O5-H···O1 1.93 Å | 0.007 |
| 4 | O1-C2-O3-H16 -175°; O1-C2-N4-O5 175°; C2-N4-O5-H17 111°; C2-N4-C6-C7 18°; C10-C11-C12-F13 -146°; hydrogen bond O3-H···O5 1.91 Å | 0.023 |
| 5 | O1-C2-O3-H16 0°; O1-C2-N4-O5 -157°; C2-N4-O5-H17 -104°; C2-N4-C6-C7 -116°; C10-C11-C12-F13 76° | 0.051 |

O=C(O)N(O)c1csc(S)n1:

| conformer | shape | energy above the lowest (eV) |
| --- | --- | --- |
| 1 | O1-C2-O3-H12 -177°; O1-C2-N4-O5 8°; C2-N4-O5-H13 -5°; C2-N4-C6-C7 -155°; S8-C9-S10-H15 -177°; hydrogen bond O3-H···N11 1.77 Å; hydrogen bond O5-H···O1 1.89 Å | 0.000 |
| 2 | O1-C2-O3-H12 -180°; O1-C2-N4-O5 0°; C2-N4-O5-H13 0°; C2-N4-C6-C7 -180°; S8-C9-S10-H15 1°; hydrogen bond O3-H···N11 1.78 Å; hydrogen bond O5-H···O1 1.90 Å | 0.004 |
| 3 | O1-C2-O3-H12 176°; O1-C2-N4-O5 -174°; C2-N4-O5-H13 139°; C2-N4-C6-C7 32°; S8-C9-S10-H15 175°; hydrogen bond O3-H···O5 1.92 Å; hydrogen bond O5-H···N11 1.93 Å | 0.163 |
| 4 | O1-C2-O3-H12 -180°; O1-C2-N4-O5 -179°; C2-N4-O5-H13 -179°; C2-N4-C6-C7 1°; S8-C9-S10-H15 3°; hydrogen bond O3-H···O5 1.96 Å; hydrogen bond O5-H···N11 1.93 Å | 0.170 |
| 5 | O1-C2-O3-H12 0°; O1-C2-N4-O5 -180°; C2-N4-O5-H13 -180°; C2-N4-C6-C7 0°; S8-C9-S10-H15 0°; hydrogen bond O5-H···N11 1.93 Å | 0.182 |